# Bond dissociation enthalpies of CC(C)CC=CC(=O)CC(=O)O, calculated (isolated molecules, 298.15 K, machine-learned potential, ±0.02 eV)

{"bond": "O-H", "radicals_formed": "CC(C)CC=CC(=O)CC([O])=O + hydrogen atom ([H])", "bond_dissociation_enthalpy_ev": 4.781}
{"bond": "C-H", "radicals_formed": "CC(C)CC=[C]C(=O)CC(=O)O + hydrogen atom ([H])", "bond_dissociation_enthalpy_ev": 4.749}
{"bond": "C-O", "radicals_formed": "CC(C)CC=CC(=O)C[C]=O + hydroxyl radical ([OH])", "bond_dissociation_enthalpy_ev": 4.740}
{"bond": "C-H", "radicals_formed": "CC(C)C[C]=CC(=O)CC(=O)O + hydrogen atom ([H])", "bond_dissociation_enthalpy_ev": 4.694}
{"bond": "C-C", "radicals_formed": "[CH2]C(C)C + [CH]=CC(=O)CC(=O)O", "bond_dissociation_enthalpy_ev": 4.478}
{"bond": "C-H", "radicals_formed": "[CH2]C(C)CC=CC(=O)CC(=O)O + hydrogen atom ([H])", "bond_dissociation_enthalpy_ev": 4.420}
{"bond": "C-C", "radicals_formed": "[CH]=CCC(C)C + O=[C]CC(=O)O", "bond_dissociation_enthalpy_ev": 4.296}
{"bond": "C-H", "radicals_formed": "C[C](C)CC=CC(=O)CC(=O)O + hydrogen atom ([H])", "bond_dissociation_enthalpy_ev": 4.211}
{"bond": "C-H", "radicals_formed": "CC(C)CC=CC(=O)[CH]C(=O)O + hydrogen atom ([H])", "bond_dissociation_enthalpy_ev": 3.936}
{"bond": "C-C", "radicals_formed": "methyl radical ([CH3]) + C[CH]CC=CC(=O)CC(=O)O", "bond_dissociation_enthalpy_ev": 3.866}
{"bond": "C-C", "radicals_formed": "[CH2]C(=O)C=CCC(C)C + O=[C]O", "bond_dissociation_enthalpy_ev": 3.737}
{"bond": "C-H", "radicals_formed": "CC(C)[CH]C=CC(=O)CC(=O)O + hydrogen atom ([H])", "bond_dissociation_enthalpy_ev": 3.602}
{"bond": "C-C", "radicals_formed": "CC(C)CC=C[C]=O + [CH2]C(=O)O", "bond_dissociation_enthalpy_ev": 3.392}
{"bond": "C-C", "radicals_formed": "isopropyl radical (C[CH]C) + [CH2]C=CC(=O)CC(=O)O", "bond_dissociation_enthalpy_ev": 3.113}